Geometry and vibrations of CC(=O)N[C@@]12CCC[C@@H]1NC[C@H]1CCCC[C@H]12, C14H24N2O, calculated (isolated molecules, Å, at the energy minimum)

Frequencies (harmonic, cm-1): 42, 54, 72, 77, 86, 127, 154, 183, 235, 240, 269, 296, 321, 332, 349, 361, 410, 428, 432, 448, 492, 513, 570, 602, 624, 673, 707, 724, 751, 765, 811, 838, 854, 867, 874, 897, 912, 924, 933, 967, 972, 993, 1000, 1023, 1039, 1057, 1060, 1065, 1071, 1080, 1103, 1120, 1130, 1151, 1172, 1180, 1186, 1214, 1235, 1243, 1262, 1270, 1283, 1283, 1302, 1310, 1319, 1322, 1340, 1342, 1351, 1359, 1370, 1372, 1378, 1392, 1393, 1403, 1409, 1417, 1477, 1484, 1489, 1494, 1495, 1496, 1500, 1502, 1504, 1513, 1523, 1542, 1741, 3007, 3009, 3016, 3021, 3023, 3026, 3038, 3041, 3051, 3061, 3061, 3068, 3072, 3077, 3078, 3083, 3088, 3099, 3117, 3128, 3139, 3157, 3500, 3626
Zero-point energy: 10.138 eV
Entropy at 298.15 K (vibrations below 60 cm^-1 counted as 60): 526.8 J/(mol K)
Rotational constants (GHz): 0.639, 0.448, 0.313

41
CC(=O)N[C@@]12CCC[C@@H]1NC[C@H]1CCCC[C@H]12 C14H24N2O
C -2.0461 0.2293 -1.2991
N 1.4892 0.8747 0.8197
H 0.8655 -3.1216 -1.2996
H -3.0918 0.1040 -1.5854
N -1.9244 1.4712 -0.5438
H -1.7544 2.3053 2.7589
H -0.0372 2.4402 3.0503
H -1.5728 0.1006 1.9835
C -0.1060 -0.8186 -0.0750
C 2.3982 0.1107 1.4773
C -1.5673 -0.9954 -0.5241
C -0.5866 2.8292 0.9758
H -1.5984 -3.1369 -0.6231
C 0.0747 0.5283 0.6555
C -0.7759 2.0999 2.3274
H 4.2989 0.4396 2.3671
C 0.6424 -2.2996 -1.9864
H -2.5466 1.4394 0.2560
H 0.7308 -0.1511 -1.9647
C -0.5673 1.7266 -0.0843
H -0.9395 -3.3989 -2.9653
H 4.3574 0.0091 0.6619
H -2.7933 -2.3627 -1.6495
C -0.7926 -2.4350 -2.4757
C 0.8558 -0.9773 -1.2573
H -1.4789 0.3508 -2.2246
H 0.3519 3.3819 0.9713
H -1.3805 3.5410 0.7558
C -0.6043 0.5967 2.0319
H -2.1956 -1.0619 0.3697
H 1.3426 -2.3829 -2.8193
H 1.8445 1.6481 0.2850
H 0.1314 -1.6107 0.6411
H -0.0096 0.0730 2.7753
H -0.9963 -1.6679 -3.2278
H 0.0283 2.0003 -0.9624
O 2.1033 -0.9141 2.0707
H 3.9002 1.6545 1.1310
C 3.8251 0.6034 1.4039
C -1.7583 -2.2965 -1.3048
H 1.8833 -0.9271 -0.8971